# Isomers, computed (gas phase, 298.15 K)

## C11H16NP (±1 kJ/mol)

isomer: ΔH relative to the lowest isomer listed (kJ/mol)
CP(C)[C@@H]1CC[C@H]1c1ccncc1: 0.0
CP(C)[C@@H]1CC[C@@H]1c1ccncc1: 2.9

## C6H10ClN (±0.8 kJ/mol)

C=C[C@@H](Cl)N/C=C\C: 0.0
C=C[C@@H](Cl)N/C=C/C: 0.3

## C5H7BrO2S (±1.7 kJ/mol)

CS[C@@H]1C(=O)OC[C@H]1Br: 0.0
CSCC(=O)C(=O)CBr: 58.2

## C4H8BClO (±1.4 kJ/mol)

CC(=O)CBCCl: 0.0
ClCBC[C@@H]1CO1: 125.1

## C11H22N2O2S2 (±1.1 kJ/mol)

CN(C)[C@@H]1CC[C@H]2SCCCC[C@]21S(N)(=O)=O: 0.0
CN(C)[C@@H]1CC[C@@H]2SCCCC[C@@]21S(N)(=O)=O: 9.9
CN(C)[C@@H]1CC[C@H]2SCCCC[C@@]21S(N)(=O)=O: 14.8
CN(C)[C@@H]1CC[C@@H]2SCCCC[C@]21S(N)(=O)=O: 23.2

## C17H17F3N2 (±1.3 kJ/mol)

N#C[C@@]12CCC[C@@H]1C[C@](F)(/N=C/c1ccccc1C(F)F)C2: 0.0
N#C[C@@]12CCC[C@@H]1C[C@](F)(/N=C\c1ccccc1C(F)F)C2: 33.6
N#C[C@@]12CCC[C@@H]1C[C@@](F)(/N=C\c1ccccc1C(F)F)C2: 34.2
N#C[C@@]12CCC[C@H]1C[C@@](F)(/N=C/c1ccccc1C(F)F)C2: 35.5

## C5H10O2 (±0.7 kJ/mol)

CCO/C=C/CO: 0.0
CCO/C=C\CO: 9.3

## C5H7FO3 (±0.8 kJ/mol)

O=C1O[C@@H](F)C[C@@H]1CO: 0.0
O=C1O[C@@H](F)C[C@H]1CO: 6.5